Enthalpies of isomers of C8H13BrO (calculated, gas phase, 298.15 K, machine-learned potential, ±0.009 eV)

| isomer | enthalpy above the lowest of these (eV) |
| --- | --- |
| Br[C@H](CCC1CC1)[C@H]1CO1 | 0.048 |
| Br[C@H](CCC1CC1)[C@@H]1CO1 | 0.000 |